Bonds broken and formed, calculated (isolated molecules, 298.15 K, bond dissociation enthalpies in kcal/mol, ±0.5 kcal/mol)

CC(C)C(C=O)CCl + [H][H] → O=CCCCl + CCC; broken C-C in CC(C)C(C=O)CCl 78.1, H-H in [H][H] 104.1; formed C-H in O=CCCCl 92.2, C-H in CCC 98.4; ΔH 182.2 - 190.6 = -8.4 kcal/mol

COCP + S → PCS + CO; broken C-O in COCP 79.3, S-H in S 90.9; formed C-S in PCS 70.0, O-H in CO 104.7; ΔH 170.2 - 174.7 = -4.5 kcal/mol

CC=NCCC + OO → O + CC=NCC(C)O; broken H-C in CC=NCCC 100.0, O-O in OO 50.1; formed H-O in O 118.6, C-O in CC=NCC(C)O 98.7; ΔH 150.1 - 217.3 = -67.2 kcal/mol